# Calculated geometry (gas phase, Å, at the energy minimum)

## O=C(CCl)C1CC1, C5H7ClO

14
C5H7ClO
H -0.7136 -1.8290 -1.7094
H -0.2630 0.5931 -1.3087
C -0.2183 -1.5740 -0.7861
O 0.2332 -0.3301 1.8069
C -0.5458 1.7840 1.1007
H 1.8167 -1.2883 -0.0050
H 1.6483 -0.9520 -1.8012
H -0.7044 1.9326 2.1624
H -0.4998 -2.1448 0.0852
H 0.1910 2.4901 0.7230
C -0.0745 0.3625 0.8601
C 1.1721 -1.0583 -0.8395
C 0.0346 -0.1017 -0.5393
Cl -2.0765 2.1158 0.2510

Rotational constants (GHz): 4.057, 1.325, 1.120

## O=C(CF)C1CC1, C5H7FO

14
C5H7FO
H 0.4248 2.5544 1.1847
C 0.8381 -1.5671 -0.0148
H -0.9324 -0.6293 0.9796
F -1.2886 1.5987 1.6419
C -0.2184 -0.4966 0.1848
O 0.9928 1.1638 -0.9944
H -0.0380 -1.0146 -1.9517
C -0.3883 2.0281 0.6869
H -1.0555 -2.1896 -0.9758
C -0.2696 -1.4516 -0.9926
C 0.1967 0.8860 -0.1212
H -0.8969 2.7107 0.0083
H 0.8275 -2.3864 0.6861
H 1.8077 -1.2065 -0.3218

Rotational constants (GHz): 4.652, 1.881, 1.507